Calculated vibrations (gas phase, harmonic)

C=C/C=C(/C(=O)CCl)C1CCC1, C10H13ClO

Harmonic vibrations (cm^-1): 32, 56, 69, 91, 126, 166, 171, 188, 220, 292, 315, 373, 388, 456, 512, 568, 630, 670, 691, 756, 795, 805, 886, 915, 918, 940, 946, 949, 960, 975, 999, 1023, 1060, 1093, 1134, 1147, 1206, 1215, 1249, 1252, 1262, 1276, 1280, 1285, 1306, 1328, 1342, 1410, 1462, 1483, 1484, 1492, 1518, 1629, 1680, 1719, 3046, 3056, 3064, 3068, 3100, 3114, 3130, 3148, 3150, 3163, 3177, 3215, 3247
Zero-point energy: 129.9 kcal/mol
Entropy at 298.15 K (vibrations below 60 cm^-1 counted as 60): 470.0 J/(mol K)
Rotational constants (GHz): 0.865, 0.627, 0.432

C=C/C=C(\C(=O)CCl)C1CCC1, C10H13ClO

Harmonic vibrations (cm^-1): 36, 65, 70, 91, 128, 143, 160, 176, 225, 290, 319, 361, 397, 459, 494, 534, 657, 662, 699, 757, 796, 818, 851, 916, 926, 940, 942, 943, 963, 975, 1011, 1026, 1056, 1123, 1135, 1162, 1199, 1211, 1243, 1259, 1263, 1268, 1276, 1285, 1292, 1322, 1344, 1394, 1458, 1471, 1484, 1492, 1518, 1630, 1678, 1740, 3044, 3056, 3064, 3072, 3102, 3114, 3123, 3138, 3145, 3147, 3181, 3212, 3245
Zero-point energy: 129.8 kcal/mol
Entropy at 298.15 K (vibrations below 60 cm^-1 counted as 60): 471.8 J/(mol K)
Rotational constants (GHz): 0.743, 0.695, 0.446

C#Cc1cnc(Cl)nc1, C6H3ClN2

Harmonic vibrations (cm^-1): 77, 130, 213, 323, 384, 410, 435, 515, 540, 616, 640, 649, 678, 788, 835, 964, 992, 1056, 1193, 1195, 1255, 1277, 1398, 1437, 1566, 1624, 2174, 3192, 3193, 3461
Zero-point energy: 47.5 kcal/mol
Entropy at 298.15 K (vibrations below 60 cm^-1 counted as 60): 355.7 J/(mol K)
Rotational constants (GHz): 6.117, 0.730, 0.652

NCC[P@H]c1ccccc1, C8H12NP

Harmonic vibrations (cm^-1): 24, 54, 75, 141, 190, 255, 268, 277, 383, 394, 404, 494, 626, 677, 697, 708, 726, 756, 826, 858, 862, 880, 927, 966, 988, 1006, 1016, 1047, 1056, 1098, 1099, 1106, 1132, 1174, 1204, 1245, 1304, 1308, 1353, 1381, 1396, 1454, 1470, 1502, 1518, 1619, 1637, 1664, 2394, 3023, 3045, 3068, 3100, 3164, 3176, 3187, 3196, 3208, 3497, 3583
Zero-point energy: 115.6 kcal/mol
Entropy at 298.15 K (vibrations below 60 cm^-1 counted as 60): 425.3 J/(mol K)
Rotational constants (GHz): 1.777, 0.681, 0.611

O[C@H](Cc1cnccc1C(F)F)c1ncnc2ncnnc12, C13H10F2N6O

Harmonic vibrations (cm^-1): 18, 35, 41, 56, 86, 102, 124, 134, 184, 185, 212, 244, 269, 327, 351, 363, 403, 430, 450, 459, 466, 488, 499, 536, 558, 564, 582, 606, 642, 672, 688, 719, 764, 785, 842, 856, 865, 882, 892, 916, 928, 956, 982, 991, 1001, 1002, 1012, 1065, 1078, 1087, 1113, 1124, 1152, 1188, 1193, 1203, 1232, 1264, 1272, 1280, 1297, 1312, 1332, 1341, 1380, 1389, 1405, 1407, 1423, 1437, 1446, 1474, 1500, 1505, 1531, 1562, 1602, 1617, 1624, 1646, 3053, 3077, 3128, 3143, 3146, 3183, 3203, 3211, 3224, 3685
Zero-point energy: 145.4 kcal/mol
Entropy at 298.15 K (vibrations below 60 cm^-1 counted as 60): 560.6 J/(mol K)
Rotational constants (GHz): 0.571, 0.183, 0.175

CC(=O)CC/C([SiH3])=N\O, C5H11NO2Si

Harmonic vibrations (cm^-1): 36, 50, 90, 96, 175, 188, 202, 231, 288, 340, 387, 446, 453, 470, 556, 611, 660, 685, 736, 783, 867, 901, 934, 949, 955, 976, 992, 1012, 1073, 1153, 1206, 1221, 1257, 1356, 1376, 1387, 1407, 1458, 1474, 1482, 1487, 1647, 1767, 2259, 2269, 2281, 3036, 3047, 3066, 3085, 3117, 3121, 3166, 3841
Zero-point energy: 97.4 kcal/mol
Entropy at 298.15 K (vibrations below 60 cm^-1 counted as 60): 439.3 J/(mol K)
Rotational constants (GHz): 1.681, 1.034, 0.737